# Calculated vibrations (gas phase, harmonic)

## ON[C@@H]1CS[C@@H]2S[C@H]3[C@@H](Cl)[C@@H](F)S[C@@H]3[C@H]21, C8H11ClFNOS3

Frequencies (harmonic, cm-1): 44, 61, 70, 84, 105, 140, 174, 208, 221, 260, 280, 321, 327, 370, 380, 400, 418, 441, 468, 527, 600, 620, 649, 663, 728, 748, 781, 806, 833, 848, 880, 909, 981, 991, 999, 1023, 1067, 1090, 1115, 1128, 1130, 1151, 1170, 1196, 1213, 1231, 1247, 1256, 1273, 1280, 1293, 1310, 1329, 1331, 1364, 1368, 1377, 1384, 1443, 1487, 1507, 3028, 3038, 3046, 3058, 3074, 3079, 3084, 3122, 3141, 3486, 3817
Zero-point energy: 121.6 kcal/mol
Entropy at 298.15 K (vibrations below 60 cm^-1 counted as 60): 510.3 J/(mol K)
Rotational constants (GHz): 0.637, 0.296, 0.221

## CC(=O)Cc1cccc(OP(=O)(O)O)c1, C9H11O5P

Frequencies (harmonic, cm-1): 43, 66, 74, 75, 92, 124, 139, 192, 242, 252, 272, 312, 327, 347, 387, 435, 453, 467, 473, 517, 534, 543, 562, 606, 659, 711, 740, 791, 824, 855, 872, 907, 931, 938, 974, 977, 988, 1012, 1021, 1046, 1064, 1099, 1125, 1176, 1185, 1204, 1213, 1284, 1318, 1331, 1353, 1362, 1399, 1456, 1472, 1480, 1486, 1535, 1645, 1660, 1765, 3027, 3045, 3090, 3116, 3169, 3180, 3189, 3199, 3218, 3653, 3861
Zero-point energy: 123.1 kcal/mol
Entropy at 298.15 K (vibrations below 60 cm^-1 counted as 60): 510.5 J/(mol K)
Rotational constants (GHz): 0.794, 0.420, 0.305

## CSCC(=O)N(C)CN(C)C, C7H16N2OS

Frequencies (harmonic, cm-1): 48, 52, 66, 75, 96, 114, 128, 168, 189, 252, 273, 283, 306, 326, 367, 380, 424, 461, 483, 603, 697, 734, 793, 806, 870, 904, 984, 1003, 1018, 1036, 1064, 1072, 1120, 1128, 1154, 1179, 1215, 1245, 1264, 1305, 1311, 1336, 1364, 1415, 1434, 1441, 1460, 1469, 1476, 1482, 1489, 1494, 1500, 1509, 1511, 1518, 1525, 1537, 1716, 2937, 2945, 2951, 3033, 3050, 3076, 3078, 3080, 3088, 3102, 3127, 3136, 3142, 3147, 3154, 3171
Zero-point energy: 147.1 kcal/mol
Entropy at 298.15 K (vibrations below 60 cm^-1 counted as 60): 497.2 J/(mol K)
Rotational constants (GHz): 1.361, 0.633, 0.493

## NNc1nn[nH]c1S, C2H5N5S

Frequencies (harmonic, cm-1): 85, 156, 198, 215, 246, 278, 357, 459, 554, 582, 621, 694, 744, 822, 961, 975, 1013, 1124, 1140, 1209, 1225, 1301, 1352, 1364, 1476, 1521, 1617, 1706, 2663, 3466, 3560, 3586, 3651
Zero-point energy: 58.5 kcal/mol
Entropy at 298.15 K (vibrations below 60 cm^-1 counted as 60): 368.0 J/(mol K)
Rotational constants (GHz): 2.534, 1.490, 0.953

## O/N=C/c1nn[nH]n1, C2H3N5O

Frequencies (harmonic, cm-1): 77, 157, 164, 401, 417, 441, 451, 613, 735, 771, 866, 950, 1003, 1042, 1064, 1131, 1196, 1265, 1270, 1334, 1416, 1497, 1561, 1694, 3162, 3657, 3837
Zero-point energy: 46.0 kcal/mol
Entropy at 298.15 K (vibrations below 60 cm^-1 counted as 60): 343.7 J/(mol K)
Rotational constants (GHz): 8.892, 1.144, 1.014

## O/N=C\c1nn[nH]n1, C2H3N5O

Frequencies (harmonic, cm-1): 89, 211, 230, 375, 540, 606, 630, 666, 736, 777, 869, 874, 986, 1035, 1075, 1153, 1198, 1255, 1329, 1377, 1472, 1497, 1561, 1650, 3215, 3530, 3653
Zero-point energy: 46.6 kcal/mol
Entropy at 298.15 K (vibrations below 60 cm^-1 counted as 60): 332.5 J/(mol K)
Rotational constants (GHz): 6.069, 1.564, 1.244